Bond dissociation enthalpy by substituent, calculated (gas phase, 298.15 K, machine-learned potential, ±0.5 kcal/mol)

substituent: molecule, product, bond dissociation enthalpy (kcal/mol)
cyclopropyl: C#CCNC(=O)OCC1CC1, C#C[CH]NC(=O)OCC1CC1 + [H], 82.0
formyl: C#CCNC(=O)OCC=O, C#C[CH]NC(=O)OCC=O + [H], 82.4
carbamoyl: C#CCNC(=O)OCC(N)=O, C#C[CH]NC(=O)OCC(N)=O + [H], 82.7
methoxycarbonyl: C#CCNC(=O)OCC(=O)OC, C#C[CH]NC(=O)OCC(=O)OC + [H], 82.4
phenyl: C#CCNC(=O)OCc1ccccc1, C#C[CH]NC(=O)OCc1ccccc1 + [H], 82.7
amino: C#CCNC(=O)OCN, C#C[CH]NC(=O)OCN + [H], 82.0
trifluoromethyl: C#CCNC(=O)OCC(F)(F)F, C#C[CH]NC(=O)OCC(F)(F)F + [H], 82.6
methoxy: C#CCNC(=O)OCOC, C#C[CH]NC(=O)OCOC + [H], 82.2
chloro: C#CCNC(=O)OCCl, C#C[CH]NC(=O)OCCl + [H], 82.5
aminomethyl: C#CCNC(=O)OCCN, C#C[CH]NC(=O)OCCN + [H], 82.0
bromo: C#CCNC(=O)OCBr, C#C[CH]NC(=O)OCBr + [H], 82.6
cyano: C#CCNC(=O)OCC#N, C#C[CH]NC(=O)OCC#N + [H], 82.8

acetamido: CC(=O)NCN(C=O)C[SiH3], CC(=O)NCN([C]=O)C[SiH3] + [H], 95.3
trifluoromethyl: O=CN(C[SiH3])CC(F)(F)F, O=[C]N(C[SiH3])CC(F)(F)F + [H], 94.9
tert-butyl: CC(C)(C)CN(C=O)C[SiH3], CC(C)(C)CN([C]=O)C[SiH3] + [H], 95.9
H: CN(C=O)C[SiH3], CN([C]=O)C[SiH3] + [H], 94.5
4-aminophenyl: Nc1ccc(CN(C=O)C[SiH3])cc1, Nc1ccc(CN([C]=O)C[SiH3])cc1 + [H], 94.4
4-chlorophenyl: O=CN(C[SiH3])Cc1ccc(Cl)cc1, O=[C]N(C[SiH3])Cc1ccc(Cl)cc1 + [H], 94.4
carboxymethyl: O=CN(C[SiH3])CCC(=O)O, O=[C]N(C[SiH3])CCC(=O)O + [H], 94.8

amino: NCNC(=O)NCO, [NH]C(=O)NCN + [CH2]O, 93.8
acetoxy: CC(=O)OCNC(=O)NCO, CC(=O)OCNC([NH])=O + [CH2]O, 95.4
trifluoromethyl: O=C(NCO)NCC(F)(F)F, [NH]C(=O)NCC(F)(F)F + [CH2]O, 94.8
bromo: O=C(NCO)NCBr, [NH]C(=O)NCBr + [CH2]O, 94.8
phenyl: O=C(NCO)NCc1ccccc1, [NH]C(=O)NCc1ccccc1 + [CH2]O, 94.1
methylsulfonyl: CS(=O)(=O)CNC(=O)NCO, CS(=O)(=O)CNC([NH])=O + [CH2]O, 95.4
hydroxymethyl: O=C(NCO)NCCO, [NH]C(=O)NCCO + [CH2]O, 94.4
dimethylamino: CN(C)CNC(=O)NCO, CN(C)CNC([NH])=O + [CH2]O, 95.8
vinyl: C=CCNC(=O)NCO, C=CCNC([NH])=O + [CH2]O, 94.0
methoxy: COCNC(=O)NCO, COCNC([NH])=O + [CH2]O, 94.9
methoxycarbonyl: COC(=O)CNC(=O)NCO, COC(=O)CNC([NH])=O + [CH2]O, 94.6
nitro: O=C(NCO)NC[N+](=O)[O-], [NH]C(=O)NC[N+](=O)[O-] + [CH2]O, 96.0